## Molecules heated until they break, 1.5 ps at each temperature, calculated

SMILES	first breaks at (K)	bonds broken	pieces
CC(C)(C#CC=O)C#C[Si]([SiH2]Br)([SiH2]c1ccc(NNP)cc1)PC#N	3200	Br–Si, N–N and 2 Si–Si	C9H8BrNOPSi, C6H7NSi, PH3N and H2Si
O=CC1CC(F)C1	4000	C–C and C–H	C5H6FO and H
c1cc([Si](c2ccc(C3CCCCC3)cc2)(c2ccc(C3CCCCC3)cc2)c2ccc(C3CCCCC3)cc2)ccc1C1CCCCC1	4000	2 C–C and C–Si	C30H34Si, C12H15 and C6H11
N#CC1CC12CC2C#CC(N)=O	4000	3 C–C	C5H5NO and C4H3N

* * *

| SMILES | first breaks at (K) | bonds broken | pieces |
| --- | --- | --- | --- |
| C1COCCOCCO1 | 3200 | C–C and 2 C–O | C4H8O and 2 CH2O |
| P[SiH]1O[Si](P)(P)O[Si](P)(P)O1 | 4000 | O–Si, 3 P–H and 2 P–Si | P3Si3H5O3, H3P, HP and H2 (hydrogen) |
| ClOOC12CC(OOCl)(C1)C2 | 1800 | 2 C–C and 2 O–O | C5H6O2 and 2 ClO |
| [SiH3]BC#CNc1ccc(P)s1 | 3200 | B–Si and C–N | C4H4PS, C2H2BN and H3Si |
| FC12CC(C3CCCC(C45CC(F)(C4)C5)C3)(C1)C2 | none up to 4000 | none | C16H22F2 |
| O=C(NC12CC(Br)(C1)C2)c1cc(C(=O)NC23CC(Br)(C2)C3)c(C(=O)NC23CC(Br)(C2)C3)c(C(=O)NC23CC(Br)(C2)C3)c1C(=O)NC12CC(Br)(C1)C2 | 3200 | 3 Br–C, C~C, 10 C–C, C–H and C–N | C24H22Br3N3O3, C6H7BrNO, C5H7N, CO and Br |
| ClNBC[Si]1(OC2CC2)O[SiH2]O[SiH](P[SiH2]c2ccc(Cl)cc2)O1 | 4000 | B–C, Cl–N, C–C, C–H and C–O | C7H13Cl2O4PSi4, C3H4 and BH2N |
| C=CS(=O)(=O)SSC(=O)OOC(=O)O | 2500 | C–O, 2 C–S, O–O and S–S | C2H3, SO2 (sulfur dioxide), 2 CO2, S2 and HO |
| O=C(O)SC(F)(F)[SiH2]C1CC12CC2[SiH2]C(F)(F)SC(=O)O | 3200 | C–C, C–O, C–S and C–Si | C7H9F2O2SSi, CH2F2Si, COS and HO |
| O=[N+]([O-])N(C(F)(F)[SiH3])C(F)(F)OOPC1CCCCC1 | 2500 | C–Si, N–N and O–O | C8H12F4NO2P, H3Si and NO2 |
| N#CNC(=O)C1COC(C23CC(N)(C2)C3)COC(C#CBr)CO1 | 3200 | 3 C–C, 2 C–H, C–N and C–O | C13H15BrNO3, CH2N2, CO (carbon monoxide) and H |
| COPCc1ccc2c(c1)C1(CPOC)c3ccccc3C2(CPOC)c2cc(CPOC)ccc21 | 3200 | C–P | C27H30O3P3 and CH4OP |

* * *

SMILES                                                                                                                         first breaks at (K)  bonds broken                                 pieces
CC(C)(C)C12CC(N=Nc3csc(N=NC45CC(C(C)(C)C)(C4)C5)c3N=NC34CC(C(C)(C)C)(C3)C4)(C1)C2                                              2500                 C~C, 3 C–C and 2 C–N                         C22H31N4S, C8H12, CH3 and N2 (nitrogen)
CC(C)(C(=O)ON=[N+]=[N-])N1BNBNB1SSPC(F)(F)F                                                                                    2500                 C–O and N=N                                  C5H11B3F3N3OPS2, NO and N2 (nitrogen)
O=C(O)C12CC(C=Cc3cc(C=CC45CC(C(=O)O)(C4)C5)c4cc(C=CC56CC(C(=O)O)(C5)C6)ccc4c3)(C1)C2                                           4000                 7 C–C and C–H                                C30H26O4, C4H5O2 and H
BNC(=O)OOc1ccc2c(OOC(=O)NB)c(OOC(=O)NB)c(OOC(=O)NB)c(OOC(=O)NB)c2c1                                                            1000                 2 O–O                                        C13H12B3N3O11 and 2 CH3BNO2
COB1N(Br)BNBN1C(=O)C#CC1CCCCC1                                                                                                 none up to 4000      none                                         C10H17B3BrN3O2
O=C(CC12CC([SiH]3O[SiH2]O[SiH](OO/C=C/S)O3)(C1)C2)NCl                                                                          1000                 O–O                                          C7H13ClNO5Si3 and C2H3OS
BN=NC12CC3CC(C=O)(C1)CC(N=Nc1ccc(P)cc1)(C3)C2                                                                                  2500                 C–N                                          C17H20N2OP and BH2N2
c1ccc(-c2ccsc2-c2ccccc2)cc1                                                                                                    4000                 C~S and C–C                                  C10H7S and C6H5
O=C(O)C1CC12CC2C(=O)O                                                                                                          4000                 3 C–C                                        C4H4O2 and C3H4O2
CC(C)(C(=O)OS)C1CCCC(C(C)(C)C(=O)OS)C1                                                                                         3200                 C=O, C–C, C–H and O–S                        C13H22O2S, HSO, CO (carbon monoxide) and H
CC(C)(c1ccc(N=[N+]=[N-])cc1)C12CC([PH]3=NP(PC#C[SiH2]Cl)(SSPNNc4ccccc4)=N[PH]([SiH2]SSO)=N3)(C1)C2                             2500                 N–N, P–P and S–S                             C14H21N6OP3S3Si, C6H6N, C2H3ClPSi and PH2NS
CCB[Si]1(SC2CC2)O[SiH](OC)O[Si](NNC(F)(F)F)(C(=O)C(C)(C)C)O1                                                                   3200                 B–Si, C–C, 2 C–H and C–Si                    C7H17BF3N2O4SSi3, C4H8, CO (carbon monoxide) and H
ONc1ccc(PC2CCC2OOC23CC(S)(C2)C3)cc1                                                                                            2500                 2 C–C and O–O                                C10H13NO2P and C5H7OS
C=CN[SiH2][SiH2]NC=C                                                                                                           4000                 N–Si and Si–H                                C2H8NSi2 and C2H4N
Cc1ccc(C2CC(PNC(=O)O)C2C(=O)OC(=O)OCS)cc1                                                                                      4000                 2 C–C, C–H, 2 C–O, C–S and O–H               C11H13NO2P, C2HO, CH2O, CO2 (carbon dioxide) and H2S
O=C(O)C12CC(C34CC(C56CC(C(=O)O)(C5)C6)(C3)C4)(C1)C2                                                                            3200                 6 C–C and C–O                                C16H19O2, CO (carbon monoxide) and HO
CO/N=N/C(=O)C12CC(C34C5C6C7(Cl)C5(C(=O)[N+](=O)[O-])C3(C(=O)C(=O)C(C)(C)C)C7(NNC(=O)N[SiH3])C64SSC(=O)NC(C)(C)C3CCCCC3)(C1)C2  3200                 9 C–C, C–H, 3 C–N, C–S, N–N, 2 N–O and Si–H  C12H8ClNO2S2, C9H17, C4H8, C3HNO, CH3O and 8 other small pieces
FC(F)(F)C=CP1(C=CC(F)(F)F)=N[PH2]=NP(C=CC(F)(F)F)(C=CC(F)(F)F)=N1                                                              4000                 C–C, C–P, 2 N=P, N–P and 2 P–H               C6H5F6N2P2, C3H2F3NP, C2H2, CF3 and H
CC(C)(C)c1ccc(C23C4C5C6C4C2(C(=O)OC#N)C6C53C#CC(C)(C)c2ccc(O)cc2)cc1                                                           3200                 5 C–C, C–H and C–O                           C29H29O, CNO and CO
O=CC1COC(C=O)COC(C=O)CO1                                                                                                       3200                 3 C–C, C–H and 3 C–O                         2 C2H2O2, C2H3O, C2H4 and CHO

* * *

| SMILES | first breaks at (K) | bonds broken | pieces |
| --- | --- | --- | --- |
| N#CSSc1cc(SSC#N)c(SSC#N)s1 | 2500 | 2 S–S | C5HNS5 and 2 CNS |
| ONc1ccc(NO)c(NO)c1 | 2500 | N–H and N–O | C6H7N3O2 and H2O |
| [N-]=[N+]=NS[Si]1(SN=[N+]=[N-])O[Si](SN=[N+]=[N-])(SN=[N+]=[N-])O[Si](SN=[N+]=[N-])(SN=[N+]=[N-])O1 | 2500 | 3 N=N and S–Si | Si3N11S5O3, 3 N2 (nitrogen) and NS |
| FC1COCCOC(F)CO1 | 3200 | C–C and C–O | C5H9FO2 and CHFO |
| CC(C)(NCl)C(C)(C)c1ccc2c(c1)C1c3ccccc3C2(C(C)(C)C(C)(C)NCl)c2ccccc21 | 2500 | Cl–N, C–C and C–H | C32H37ClN2 and HCl |
| O=C(ONO)[SiH2]C1CC(N=NO)CC([N+](=O)[O-])C1 | 2500 | C–C and C–N | C7H14N3O4Si and NO2 |
| N#COPC#Cc1ccc2c(c1)C1c3cc(C#CPOC#N)ccc3C2(C#CPOC#N)c2cc(C#CPOC#N)ccc21 | 4000 | 2 O–P | C31H14N3O3P4 and CNO |
| O=Cc1ccc(/C=C/C#C[SiH](Cl)c2ccccc2)cc1 | none up to 4000 | none | C17H13ClOSi |